Relaxed molecules, computed positions (Å). Atoms in no particular order

atom x y z
C1 0.307 1.785 0.131
H2 2.224 -1.832 -0.443
H3 -1.342 3.130 0.693
C4 0.407 -2.892 -0.503
H5 2.342 -3.662 -0.706
O6 -1.415 -0.715 -2.218
N7 -1.480 -1.663 -1.465
H8 1.326 1.579 0.458
C9 -0.293 2.936 0.873
C10 -0.505 -1.731 -0.282
C11 -0.508 0.531 0.253
C12 1.730 -2.786 -0.554
O13 0.206 -0.544 -0.208
H14 -0.064 4.536 2.220
O15 -2.246 -2.607 -1.546
O16 -1.630 0.434 0.660
H17 0.359 1.993 -0.942
H18 -0.096 -3.842 -0.616
H19 1.446 3.515 1.912
C20 0.398 3.702 1.712
H21 -1.165 -1.864 0.573

SMILES: C=CCC(=O)O[C@H](C=C)[N+](=O)[O-]

atom x y z
H1 0.594 -2.189 -3.617
N2 0.776 1.964 1.675
H3 -0.774 2.234 3.108
H4 1.224 -1.258 -0.866
C5 0.309 2.368 2.989
H6 -0.935 2.651 0.615
N7 -0.367 -2.325 -1.778
H8 -1.644 -2.446 -0.149
H9 1.125 0.298 0.497
C10 -1.515 -1.874 -1.067
S11 -1.034 -0.169 1.433
C12 -0.206 -1.690 -3.072
S13 -1.593 -0.088 -0.532
H14 1.631 -2.847 -1.535
C15 0.676 0.557 1.453
H16 0.696 -2.734 -0.032
H17 -2.395 -1.991 -1.698
C18 0.159 2.755 0.627
H19 0.542 2.440 -0.343
H20 1.186 0.028 2.257
H21 -1.128 -1.787 -3.644
H22 0.044 -0.625 -2.986
H23 0.544 3.420 3.141
H24 0.819 1.785 3.754
H25 0.405 3.803 0.782
C26 0.860 -2.284 -1.010

SMILES: CN(C)CSSCN(C)C